# Weakest bonds of unstable molecules, computed (gas phase, 298.15 K, from a machine-learned potential, ±2 kJ/mol)

molecule	weakest bond	bond dissociation enthalpy (kJ/mol)
COOCc1ccc(N)cc1	O-O	165
C=CC=N[N+](=O)[O-]	N-N	155
COC1CCN([N+](=O)[O-])CC1	N-N	203
OOCC=CB(O)O	O-O	191
O=C(CC1CO1)OO[N+](=O)[O-]	N-O	119
CC(=O)OOC(=O)CCC#N	O-O	152
COC(=O)CCCCN[N+](=O)[O-]	N-N	214
CC(=O)CC(C)O[N+](=O)[O-]	N-O	178